Geometry and vibrations (computed, isolated molecules, Å, at the energy minimum)

**COc1ccc(/N=C\C=C/S)cc1, C10H11NOS**

Vibrational wavenumbers, cm⁻¹: 27, 39, 78, 93, 132, 162, 176, 208, 261, 277, 348, 384, 405, 427, 481, 508, 556, 576, 641, 687, 718, 742, 751, 766, 823, 839, 854, 943, 956, 970, 971, 987, 1028, 1083, 1103, 1123, 1183, 1183, 1212, 1220, 1227, 1282, 1326, 1329, 1364, 1428, 1448, 1480, 1506, 1518, 1543, 1610, 1623, 1659, 1662, 2727, 3019, 3086, 3108, 3157, 3185, 3189, 3195, 3206, 3207, 3221
Zero-point energy: 117.5 kcal/mol
Entropy at 298.15 K (vibrations below 60 cm^-1 counted as 60): 473.7 J/(mol K)
Rotational constants (GHz): 2.330, 0.250, 0.238

24
COc1ccc(/N=C\C=C/S)cc1
C -2.78 3.27 -1.35
O -2.84 1.92 -0.93
C -1.73 1.42 -0.31
C -0.56 2.14 -0.08
C 0.51 1.54 0.57
C 0.44 0.21 0.97
N 1.54 -0.35 1.66
C 2.06 -1.44 1.24
C 1.75 -2.17 0.01
C 2.25 -3.37 -0.29
S 3.25 -4.32 0.80
C -0.74 -0.50 0.76
C -1.82 0.10 0.13
H -3.73 3.48 -1.82
H -2.63 3.94 -0.51
H -1.97 3.42 -2.08
H -0.47 3.17 -0.40
H 1.42 2.10 0.76
H 2.87 -1.85 1.84
H 1.10 -1.69 -0.71
H 2.02 -3.84 -1.23
H 3.61 -5.23 -0.12
H -0.82 -1.52 1.11
H -2.74 -0.43 -0.03

**c1ccc(/N=N/[C@@H]2CO[C@H]3SCC[C@@H]23)cc1, C12H14N2OS**

Vibrational wavenumbers, cm⁻¹: 20, 32, 43, 88, 103, 166, 178, 245, 292, 314, 385, 393, 415, 418, 456, 502, 540, 598, 623, 645, 675, 701, 707, 747, 782, 798, 842, 860, 882, 918, 947, 949, 962, 970, 982, 996, 1011, 1015, 1019, 1042, 1064, 1070, 1095, 1116, 1129, 1167, 1174, 1176, 1201, 1223, 1224, 1259, 1273, 1294, 1307, 1321, 1336, 1344, 1346, 1359, 1372, 1398, 1487, 1488, 1498, 1505, 1519, 1566, 1639, 1646, 3027, 3050, 3055, 3059, 3084, 3101, 3127, 3131, 3133, 3184, 3193, 3202, 3211, 3219
Zero-point energy: 153.9 kcal/mol
Entropy at 298.15 K (vibrations below 60 cm^-1 counted as 60): 486.8 J/(mol K)
Rotational constants (GHz): 1.560, 0.196, 0.186

30
c1ccc(/N=N/[C@@H]2CO[C@H]3SCC[C@@H]23)cc1
C 1.71 4.47 1.72
C 0.45 4.59 1.14
C -0.22 3.45 0.71
C 0.37 2.20 0.86
N -0.40 1.09 0.38
N 0.13 -0.02 0.54
C -0.69 -1.11 0.01
C -0.85 -2.20 1.07
O 0.19 -3.13 0.81
C 0.31 -3.22 -0.59
S -0.94 -4.30 -1.38
C -1.80 -2.94 -2.21
C -0.72 -1.88 -2.43
C 0.07 -1.80 -1.14
C 1.63 2.07 1.45
C 2.29 3.22 1.88
H 2.23 5.36 2.05
H -0.01 5.56 1.02
H -1.19 3.50 0.25
H -1.65 -0.70 -0.32
H -1.82 -2.69 0.96
H -0.73 -1.84 2.08
H 1.29 -3.64 -0.80
H -2.61 -2.56 -1.59
H -2.21 -3.31 -3.15
H -0.07 -2.20 -3.24
H -1.15 -0.91 -2.70
H 1.03 -1.30 -1.28
H 2.07 1.09 1.57
H 3.27 3.13 2.33

**C=C[C@@H](C=O)N/C=C\OC(F)(F)F, C7H8F3NO2**

Vibrational wavenumbers, cm⁻¹: 14, 29, 46, 69, 90, 108, 125, 193, 209, 289, 347, 367, 431, 444, 478, 506, 583, 621, 633, 654, 680, 703, 722, 752, 848, 913, 924, 956, 958, 1020, 1051, 1075, 1149, 1188, 1207, 1219, 1264, 1276, 1298, 1306, 1316, 1335, 1401, 1408, 1459, 1491, 1688, 1747, 1783, 2940, 2969, 3146, 3168, 3205, 3242, 3257, 3577
Zero-point energy: 94.2 kcal/mol
Entropy at 298.15 K (vibrations below 60 cm^-1 counted as 60): 487.1 J/(mol K)
Rotational constants (GHz): 1.547, 0.338, 0.298

21
C=C[C@@H](C=O)N/C=C\OC(F)(F)F
C 3.39 -0.36 -0.68
C 2.20 0.07 -1.07
C 1.29 0.89 -0.21
C 1.20 2.31 -0.76
O 0.16 2.88 -0.98
N -0.04 0.34 -0.14
C -0.25 -0.80 0.60
C -1.41 -1.17 1.13
O -2.50 -0.29 1.04
C -3.65 -0.83 0.62
F -4.06 -1.82 1.42
F -4.57 0.11 0.62
F -3.56 -1.34 -0.61
H 3.77 -0.14 0.31
H 4.03 -0.94 -1.33
H 1.82 -0.17 -2.06
H 1.76 1.00 0.78
H 2.18 2.79 -0.95
H -0.78 1.03 -0.13
H 0.60 -1.45 0.72
H -1.58 -2.08 1.68

**C=C/C=C(\SC)C(=O)F, C6H7FOS**

Vibrational wavenumbers, cm⁻¹: 49, 77, 118, 140, 172, 194, 204, 258, 368, 387, 432, 457, 666, 671, 712, 742, 761, 936, 946, 957, 979, 982, 1009, 1033, 1179, 1252, 1315, 1327, 1356, 1452, 1474, 1499, 1606, 1667, 1854, 3059, 3150, 3150, 3172, 3183, 3194, 3249
Zero-point energy: 73.5 kcal/mol
Entropy at 298.15 K (vibrations below 60 cm^-1 counted as 60): 417.1 J/(mol K)
Rotational constants (GHz): 1.683, 1.068, 0.692

16
C=C/C=C(\SC)C(=O)F
C -0.37 -3.15 -0.56
C -0.55 -1.88 -0.17
C 0.22 -0.80 -0.74
C 0.07 0.51 -0.46
S -1.24 1.11 0.54
C -0.35 2.13 1.74
C 0.94 1.51 -1.11
O 0.87 2.69 -1.04
F 1.91 0.94 -1.86
H -0.94 -3.96 -0.12
H 0.34 -3.41 -1.33
H -1.27 -1.64 0.60
H 0.99 -1.08 -1.46
H 0.34 1.53 2.31
H -1.12 2.53 2.40
H 0.16 2.95 1.24